Calculated conformers of N#Cc1ccc(C/C(=N/O)[C@H]2CO2)cc1 (isolated molecules, atoms numbered as in the SMILES, hydrogens last, machine-learned potential, ±0.4 kJ/mol):

conformer: shape, energy above the lowest (kJ/mol)
1: C5-C6-C7-C8 -115°; C6-C7-C8-N9 -108°; C8-N9-O10-H20 177°; C7-C8-C11-C12 -64°, 0.00
2: C5-C6-C7-C8 -74°; C6-C7-C8-N9 103°; C8-N9-O10-H20 179°; C7-C8-C11-C12 -68°, 2.63